Bond dissociation enthalpies (calculated, gas phase, 298.15 K, from a machine-learned potential, ±0.5 kcal/mol)

O=C1CC(CO)CN1Cl:

| bond | radicals formed | bond dissociation enthalpy (kcal/mol) |
| --- | --- | --- |
| Cl-N | O=C1CC(CO)C[N]1 + [Cl] | 63.8 |
| C-C | O=C1C[CH]CN1Cl + [CH2]O | 86.0 |
| C-O | [CH2]C1CC(=O)N(Cl)C1 + [OH] | 94.7 |
| C-H | O=C1CC(CO)[CH]N1Cl + [H] | 94.9 |
| C-H | O=C1CC([CH]O)CN1Cl + [H] | 95.1 |
| C-H | O=C1[CH]C(CO)CN1Cl + [H] | 95.6 |
| C-H | O=C1C[C](CO)CN1Cl + [H] | 98.6 |
| O-H | [O]CC1CC(=O)N(Cl)C1 + [H] | 105.5 |

O=C1CC(CO)CN1F:

| bond | radicals formed | bond dissociation enthalpy (kcal/mol) |
| --- | --- | --- |
| F-N | O=C1CC(CO)C[N]1 + [F] | 70.2 |
| C-C | O=C1C[CH]CN1F + [CH2]O | 86.2 |
| C-O | [CH2]C1CC(=O)N(F)C1 + [OH] | 94.7 |
| C-H | O=C1CC([CH]O)CN1F + [H] | 94.9 |
| C-H | O=C1[CH]C(CO)CN1F + [H] | 95.3 |
| C-H | O=C1CC(CO)[CH]N1F + [H] | 95.6 |
| C-H | O=C1C[C](CO)CN1F + [H] | 99.0 |
| O-H | [O]CC1CC(=O)N(F)C1 + [H] | 105.6 |